Bonds broken and formed (calculated, gas phase, 298.15 K, bond dissociation enthalpies in kcal/mol, ±0.5 kcal/mol)

N#CC1COC(CO)C1 + ammonia (N) → N#CC1COC(N)C1 + methanol (CO)
Broken: C-C in N#CC1COC(CO)C1 85.0, N-H in ammonia (N) 107.2
Formed: C-N in N#CC1COC(N)C1 88.3, C-H in methanol (CO) 96.0
ΔH = 192.2 - 184.3 = 7.9 kcal/mol